Geometry (computed, isolated molecules, Å, at the energy minimum)

31
C11H18Si2
C 2.343 2.679 1.080
C -0.752 -0.086 -2.631
H 0.829 0.776 -3.796
H -0.744 -0.390 0.735
C 3.531 -0.126 0.928
C -0.392 -0.136 -0.257
H 4.041 0.095 -0.011
H 2.827 2.978 0.150
H 3.016 2.931 1.901
C -1.208 -0.428 -1.357
Si -4.750 -2.354 -0.097
H -1.372 -0.304 -3.491
H -2.539 -1.453 0.833
C 0.488 0.521 -2.803
H 0.816 -0.677 2.674
Si 1.947 0.853 1.076
C 1.051 0.388 2.647
H 1.437 3.276 1.190
H 3.332 -1.198 0.952
H 4.217 0.110 1.743
H 1.673 0.610 3.516
H -4.668 -3.738 0.414
C 0.856 0.471 -0.400
C -2.519 -1.079 -1.227
H -5.266 -2.374 -1.480
C -3.085 -1.549 -0.101
H -5.694 -1.615 0.766
H 0.119 0.944 2.755
C 1.283 0.794 -1.699
H 2.247 1.266 -1.849
H -3.062 -1.184 -2.163
SMILES: C[Si](C)(C)c1cccc(/C=C/[SiH3])c1

34
C17H16O
H 4.205 -1.848 -0.207
C -1.353 4.345 -2.812
H 1.264 -2.865 3.455
C 1.354 2.145 -1.300
C 0.679 -0.759 0.896
C -3.078 -2.859 1.809
H 1.299 4.044 -2.284
H 3.077 0.010 -1.365
H -2.410 4.387 -2.557
C 0.628 1.053 -0.818
C -0.670 3.210 -2.104
H -0.285 -0.417 1.248
C -0.759 1.062 -0.984
C -1.394 2.124 -1.617
C 2.580 -2.214 1.141
C -0.682 -2.832 2.714
H -2.470 2.106 -1.733
H -0.899 5.300 -2.550
H -1.276 4.230 -3.894
H 3.076 -3.034 1.644
O -2.615 -1.509 1.879
C 1.292 -1.839 1.535
C 2.582 -0.490 -0.544
H 2.425 2.180 -1.158
H -1.349 0.229 -0.624
H -1.261 -2.554 0.629
C 0.714 3.204 -1.931
C 3.215 -1.545 0.103
H -3.684 -3.091 0.943
H -3.416 -3.272 2.752
C 1.306 -0.079 -0.150
C 0.626 -2.549 2.638
H -1.063 -3.309 3.609
C -1.657 -2.563 1.637
SMILES: Cc1ccc(-c2cccc(/C=C\[C@H]3CO3)c2)cc1

31
C16H14O
H 4.970 -1.827 -1.139
C -1.032 2.741 -0.116
C 0.986 -1.121 -0.240
H -4.130 4.027 -0.043
H -4.163 1.514 -0.392
C -3.156 4.037 -0.530
C 4.036 -1.589 -0.649
C 1.698 -2.307 -0.051
C -3.089 1.532 -0.259
H 1.631 -4.283 0.792
H 3.241 -3.477 -1.032
C -2.415 2.753 -0.288
C 3.995 -0.277 0.009
C -0.851 -1.986 1.040
H -2.594 4.890 -0.156
H -0.615 -3.984 1.778
O 4.846 0.572 -0.163
C -0.343 1.549 0.073
H -2.951 -0.595 -0.074
C 1.098 -3.351 0.660
H 3.166 -0.104 0.713
C -0.287 -0.941 0.304
C -1.018 0.328 0.098
H -0.487 3.675 -0.121
H 0.728 1.574 0.227
H -1.826 -1.858 1.488
H 1.409 -0.344 -0.863
C -0.165 -3.183 1.209
H -3.322 4.190 -1.597
C -2.405 0.339 -0.070
C 3.044 -2.497 -0.611
SMILES: Cc1ccc(-c2cccc(/C=C\C=O)c2)cc1